# Reaction energies (calculated, gas phase, 298.15 K, from a machine-learned potential, ±0.03 eV)

| reaction | ΔH (eV) |
| --- | --- |
| C=C(C=CC(F)(F)F)OC + hydrogen chloride (Cl) → C=C(OC)C(Cl)CC(F)(F)F | -0.519 |
| C=C(C=CC(F)(F)F)OC + hydrogen ([H][H]) → C=C(CCC(F)(F)F)OC | -1.285 |
| C=C(C=CC(F)(F)F)OC + hydrogen ([H][H]) → COC(C)C=CC(F)(F)F | -0.961 |
| C=C(C=CC(F)(F)F)OC + water (O) → COC(C)(O)C=CC(F)(F)F | -0.511 |
| CNC(=O)Cc1cccs1 + methane (C) → N-methylacetamide (CNC(C)=O) + 2-methylthiophene (Cc1cccs1) | 0.132 |
| CNC(=O)Cc1cccs1 + methane (C) → 2-ethylthiophene (CCc1cccs1) + CNC=O | 0.392 |
| CNC(=O)Cc1cccs1 + chlorine (ClCl) → O=C(Cc1cccs1)NCCl + hydrogen chloride (Cl) | -1.290 |
| CNC(=O)Cc1cccs1 + chlorine (ClCl) → CNC(=O)C(Cl)c1cccs1 + hydrogen chloride (Cl) | -1.143 |
| OB(O)C1CCC(Br)CC1 → OB(O)C1CC=CCC1 + hydrogen bromide (Br) | 0.763 |
| OB(O)C1CCC(Br)CC1 + hydrogen chloride (Cl) → OB(O)C1CCC(Cl)CC1 + hydrogen bromide (Br) | 0.082 |
| OB(O)C1CCC(Br)CC1 + chlorine (ClCl) → OB(O)C1CCC(Br)CC1Cl + hydrogen chloride (Cl) | -1.381 |
| OB(O)C1CCC(Br)CC1 + ammonia (N) → NC1CCC(B(O)O)CC1 + hydrogen bromide (Br) | 0.242 |